Conformers (computed, isolated molecules, atoms numbered as in the SMILES, hydrogens last, machine-learned potential, ±0.4 kJ/mol)

CC(=O)CS(=O)(=O)NCOC(C)=O

{"conformer": "1", "shape": "C1-C2-C4-S5 97°; C2-C4-S5-O6 -55°; C4-S5-N8-C9 78°; S5-N8-C9-O10 -111°; N8-C9-O10-C11 91°", "delta_e_kj_per_mol": 0.00}
{"conformer": "2", "shape": "C1-C2-C4-S5 -96°; C2-C4-S5-O6 47°; C4-S5-N8-C9 97°; S5-N8-C9-O10 93°; N8-C9-O10-C11 66°", "delta_e_kj_per_mol": 3.83}
{"conformer": "3", "shape": "C1-C2-C4-S5 -105°; C2-C4-S5-O6 179°; C4-S5-N8-C9 -82°; S5-N8-C9-O10 72°; N8-C9-O10-C11 170°", "delta_e_kj_per_mol": 6.23}
{"conformer": "4", "shape": "C1-C2-C4-S5 46°; C2-C4-S5-O6 -76°; C4-S5-N8-C9 -114°; S5-N8-C9-O10 -78°; N8-C9-O10-C11 -67°", "delta_e_kj_per_mol": 11.09}

CC(=O)NCNS(=O)(=O)CC(F)(F)F

{"conformer": "1", "shape": "C1-C2-N4-C5 171°; C2-N4-C5-N6 -65°; N4-C5-N6-S7 -68°; C5-N6-S7-O8 -10°; N6-S7-C10-C11 -73°", "delta_e_kj_per_mol": 0.00}
{"conformer": "2", "shape": "C1-C2-N4-C5 176°; C2-N4-C5-N6 -86°; N4-C5-N6-S7 113°; C5-N6-S7-O8 35°; N6-S7-C10-C11 -62°", "delta_e_kj_per_mol": 2.55}
{"conformer": "3", "shape": "C1-C2-N4-C5 -175°; C2-N4-C5-N6 66°; N4-C5-N6-S7 71°; C5-N6-S7-O8 -4°; N6-S7-C10-C11 -174°", "delta_e_kj_per_mol": 3.09}
{"conformer": "4", "shape": "C1-C2-N4-C5 177°; C2-N4-C5-N6 -64°; N4-C5-N6-S7 -129°; C5-N6-S7-O8 -147°; N6-S7-C10-C11 -73°", "delta_e_kj_per_mol": 4.49}
{"conformer": "5", "shape": "C1-C2-N4-C5 -177°; C2-N4-C5-N6 -63°; N4-C5-N6-S7 -72°; C5-N6-S7-O8 -165°; N6-S7-C10-C11 174°", "delta_e_kj_per_mol": 8.86}

CC(=O)NCNS(=O)(=O)CCN

{"conformer": "1", "shape": "C1-C2-N4-C5 174°; C2-N4-C5-N6 -67°; N4-C5-N6-S7 -71°; C5-N6-S7-O8 144°; N6-S7-C10-C11 174°; hydrogen bond N12-H···O9 2.27 Å", "delta_e_kj_per_mol": 0.00}
{"conformer": "2", "shape": "C1-C2-N4-C5 172°; C2-N4-C5-N6 -66°; N4-C5-N6-S7 -69°; C5-N6-S7-O8 0°; N6-S7-C10-C11 -177°; hydrogen bond N12-H···O9 2.30 Å", "delta_e_kj_per_mol": 0.68}
{"conformer": "3", "shape": "C1-C2-N4-C5 -172°; C2-N4-C5-N6 66°; N4-C5-N6-S7 69°; C5-N6-S7-O8 2°; N6-S7-C10-C11 -62°", "delta_e_kj_per_mol": 4.79}
{"conformer": "4", "shape": "C1-C2-N4-C5 175°; C2-N4-C5-N6 -67°; N4-C5-N6-S7 -68°; C5-N6-S7-O8 -1°; N6-S7-C10-C11 64°", "delta_e_kj_per_mol": 4.88}
{"conformer": "5", "shape": "C1-C2-N4-C5 173°; C2-N4-C5-N6 -74°; N4-C5-N6-S7 137°; C5-N6-S7-O8 30°; N6-S7-C10-C11 -60°", "delta_e_kj_per_mol": 11.64}

CC(=O)NCNS(=O)(=O)CCO

{"conformer": "1", "shape": "C1-C2-N4-C5 -179°; C2-N4-C5-N6 85°; N4-C5-N6-S7 -157°; C5-N6-S7-O8 -172°; N6-S7-C10-C11 68°; hydrogen bond N6-H···O12 2.15 Å; hydrogen bond O12-H···O3 1.92 Å", "delta_e_kj_per_mol": 0.00}
{"conformer": "2", "shape": "C1-C2-N4-C5 -174°; C2-N4-C5-N6 67°; N4-C5-N6-S7 96°; C5-N6-S7-O8 148°; N6-S7-C10-C11 49°; hydrogen bond N4-H···O12 2.28 Å; hydrogen bond O12-H···O9 1.97 Å", "delta_e_kj_per_mol": 3.30}
{"conformer": "3", "shape": "C1-C2-N4-C5 171°; C2-N4-C5-N6 -77°; N4-C5-N6-S7 -79°; C5-N6-S7-O8 15°; N6-S7-C10-C11 -54°", "delta_e_kj_per_mol": 7.15}
{"conformer": "4", "shape": "C1-C2-N4-C5 171°; C2-N4-C5-N6 -65°; N4-C5-N6-S7 -68°; C5-N6-S7-O8 -6°; N6-S7-C10-C11 65°", "delta_e_kj_per_mol": 8.92}
{"conformer": "5", "shape": "C1-C2-N4-C5 177°; C2-N4-C5-N6 -71°; N4-C5-N6-S7 155°; C5-N6-S7-O8 155°; N6-S7-C10-C11 90°; hydrogen bond O12-H···O3 1.85 Å", "delta_e_kj_per_mol": 11.84}

CC(=O)NCNS(=O)(=O)CCc1ccccc1

{"conformer": "1", "shape": "C1-C2-N4-C5 -169°; C2-N4-C5-N6 64°; N4-C5-N6-S7 68°; C5-N6-S7-O8 -126°; N6-S7-C10-C11 -63°", "delta_e_kj_per_mol": 0.00}
{"conformer": "2", "shape": "C1-C2-N4-C5 169°; C2-N4-C5-N6 -65°; N4-C5-N6-S7 -70°; C5-N6-S7-O8 5°; N6-S7-C10-C11 -64°", "delta_e_kj_per_mol": 0.14}
{"conformer": "3", "shape": "C1-C2-N4-C5 -173°; C2-N4-C5-N6 67°; N4-C5-N6-S7 71°; C5-N6-S7-O8 -139°; N6-S7-C10-C11 65°", "delta_e_kj_per_mol": 0.19}
{"conformer": "4", "shape": "C1-C2-N4-C5 -167°; C2-N4-C5-N6 81°; N4-C5-N6-S7 87°; C5-N6-S7-O8 -168°; N6-S7-C10-C11 75°", "delta_e_kj_per_mol": 3.47}
{"conformer": "5", "shape": "C1-C2-N4-C5 173°; C2-N4-C5-N6 -68°; N4-C5-N6-S7 -71°; C5-N6-S7-O8 142°; N6-S7-C10-C11 168°", "delta_e_kj_per_mol": 7.89}

CC(=O)NCNS(=O)(=O)CF

{"conformer": "1", "shape": "C1-C2-N4-C5 175°; C2-N4-C5-N6 -61°; N4-C5-N6-S7 -84°; C5-N6-S7-O8 -166°; N6-S7-C10-F11 -64°", "delta_e_kj_per_mol": 0.00}
{"conformer": "2", "shape": "C1-C2-N4-C5 175°; C2-N4-C5-N6 -60°; N4-C5-N6-S7 -85°; C5-N6-S7-O8 -32°; N6-S7-C10-F11 -64°", "delta_e_kj_per_mol": 0.04}
{"conformer": "3", "shape": "C1-C2-N4-C5 -175°; C2-N4-C5-N6 65°; N4-C5-N6-S7 71°; C5-N6-S7-O8 -136°; N6-S7-C10-F11 -178°", "delta_e_kj_per_mol": 5.44}
{"conformer": "4", "shape": "C1-C2-N4-C5 165°; C2-N4-C5-N6 -97°; N4-C5-N6-S7 63°; C5-N6-S7-O8 -58°; N6-S7-C10-F11 54°", "delta_e_kj_per_mol": 7.00}
{"conformer": "5", "shape": "C1-C2-N4-C5 -177°; C2-N4-C5-N6 -65°; N4-C5-N6-S7 -77°; C5-N6-S7-O8 -163°; N6-S7-C10-F11 180°", "delta_e_kj_per_mol": 14.54}